Reaction energies, calculated (gas phase, 298.15 K, machine-learned potential, ±3 kJ/mol):

reaction	type	reaction enthalpy (kJ/mol)	ΔG (kJ/mol)
CNC(=O)CC1COC(=O)C1C(F)(F)F + water, O → O=C(O)CC1COC(=O)C1C(F)(F)F + methylamine, CN	reverse of the condensation of the acid with methylamine	30.0	27.9
CC1C(=O)OCC1CC(=O)O + fluoroform, FC(F)F → O=C(O)CC1COC(=O)C1C(F)(F)F + methane, C	reverse of the exchange of groups with methane	-15.2	-6.9
CC1COC(=O)C1C(F)(F)F + carbon dioxide, O=C=O → O=C(O)CC1COC(=O)C1C(F)(F)F	reverse of the loss of carbon dioxide	30.6	75.3
O=C(O)CC1COC(=O)C1(Cl)C(F)(F)F + hydrogen chloride, Cl → O=C(O)CC1COC(=O)C1C(F)(F)F + chlorine, ClCl	reverse of the chlorination of a saturated carbon	98.5	94.1
COC(=O)CC1COC(=O)C1C(F)(F)F + water, O → O=C(O)CC1COC(=O)C1C(F)(F)F + methanol, CO	reverse of the esterification with methanol	22.0	16.6
acetic acid, CC(=O)O + CC1COC(=O)C1C(F)(F)F → O=C(O)CC1COC(=O)C1C(F)(F)F + methane, C	reverse of the exchange of groups with methane	-7.4	3.8
O=C(O)C(Cl)C1COC(=O)C1C(F)(F)F + hydrogen chloride, Cl → O=C(O)CC1COC(=O)C1C(F)(F)F + chlorine, ClCl	reverse of the chlorination of a saturated carbon	99.0	95.0
O=C1CC(Cl)(B(O)O)CO1 + hydrogen chloride, Cl → O=C1CC(B(O)O)CO1 + chlorine, ClCl	reverse of the chlorination of a saturated carbon	132.9	128.7
O=C1CC(B(O)O)C(Cl)O1 + hydrogen chloride, Cl → O=C1CC(B(O)O)CO1 + chlorine, ClCl	reverse of the chlorination of a saturated carbon	136.5	132.2
NC1COC(=O)C1 + hydrogen bromide, Br → O=C1CC(Br)CO1 + ammonia, N	reverse of the exchange of bromine for amino	-10.5	-13.2
O=C1OCC(Br)C1Cl + hydrogen chloride, Cl → O=C1CC(Br)CO1 + chlorine, ClCl	reverse of the chlorination of a saturated carbon	105.5	102.7
O=C1CC(Cl)CO1 + hydrogen bromide, Br → O=C1CC(Br)CO1 + hydrogen chloride, Cl	reverse of the exchange of bromine for chlorine	-6.8	-7.0
O=C1C=CCO1 + hydrogen bromide, Br → O=C1CC(Br)CO1	reverse of the loss of hydrogen bromide	-49.2	-5.2
O=C1CC=CO1 + hydrogen bromide, Br → O=C1CC(Br)CO1	reverse of the loss of hydrogen bromide	-58.1	-13.5
O=C1CC(Br)C(Cl)O1 + hydrogen chloride, Cl → O=C1CC(Br)CO1 + chlorine, ClCl	reverse of the chlorination of a saturated carbon	129.9	127.1